**Bond dissociation enthalpy by substituent (computed, isolated molecules, 298.15 K, ±2 kJ/mol)**

substituent: molecule | product | bond dissociation enthalpy (kJ/mol)
trifluoromethyl: O=[N+]([O-])CC(O)CC(F)(F)F | O=[N+]([O-])C[CH]O + [CH2]C(F)(F)F | 363.0
tert-butyl: CC(C)(C)CC(O)C[N+](=O)[O-] | [CH2]C(C)(C)C + O=[N+]([O-])C[CH]O | 354.7
benzyl: O=[N+]([O-])CC(O)CCc1ccccc1 | O=[N+]([O-])C[CH]O + [CH2]Cc1ccccc1 | 364.0
methylthio: CSCC(O)C[N+](=O)[O-] | [CH2]SC + O=[N+]([O-])C[CH]O | 327.2
fluoro: O=[N+]([O-])CC(O)CF | O=[N+]([O-])C[CH]O + [CH2]F | 363.3
methyl: CCC(O)C[N+](=O)[O-] | [CH2]C + O=[N+]([O-])C[CH]O | 358.5
acetamido: CC(=O)NCC(O)C[N+](=O)[O-] | [CH2]NC(C)=O + O=[N+]([O-])C[CH]O | 347.1
acetoxy: CC(=O)OCC(O)C[N+](=O)[O-] | [CH2]OC(C)=O + O=[N+]([O-])C[CH]O | 353.8
phenyl: O=[N+]([O-])CC(O)Cc1ccccc1 | O=[N+]([O-])C[CH]O + [CH2]c1ccccc1 | 311.8
carbamoyl: NC(=O)CC(O)C[N+](=O)[O-] | [CH2]C(N)=O + O=[N+]([O-])C[CH]O | 356.2
mercapto: O=[N+]([O-])CC(O)CS | O=[N+]([O-])C[CH]O + [CH2]S | 335.1
nitro: O=[N+]([O-])CC(O)C[N+](=O)[O-] | [CH2][N+](=O)[O-] + O=[N+]([O-])C[CH]O | 349.9
carboxy: O=C(O)CC(O)C[N+](=O)[O-] | [CH2]C(=O)O + O=[N+]([O-])C[CH]O | 343.7
methoxy: COCC(O)C[N+](=O)[O-] | [CH2]OC + O=[N+]([O-])C[CH]O | 347.7
methoxycarbonyl: COC(=O)CC(O)C[N+](=O)[O-] | [CH2]C(=O)OC + O=[N+]([O-])C[CH]O | 346.5
H: CC(O)C[N+](=O)[O-] | [CH3] + O=[N+]([O-])C[CH]O | 362.5
vinyl: C=CCC(O)C[N+](=O)[O-] | [CH2]C=C + O=[N+]([O-])C[CH]O | 299.4
aminomethyl: NCCC(O)C[N+](=O)[O-] | [CH2]CN + O=[N+]([O-])C[CH]O | 370.8
cyano: N#CCC(O)C[N+](=O)[O-] | [CH2]C#N + O=[N+]([O-])C[CH]O | 326.8
formyl: O=CCC(O)C[N+](=O)[O-] | [CH2]C=O + O=[N+]([O-])C[CH]O | 330.3
amino: NCC(O)C[N+](=O)[O-] | [CH2]N + O=[N+]([O-])C[CH]O | 336.8
dimethylamino: CN(C)CC(O)C[N+](=O)[O-] | [CH2]N(C)C + O=[N+]([O-])C[CH]O | 327.6
chloro: O=[N+]([O-])CC(O)CCl | O=[N+]([O-])C[CH]O + [CH2]Cl | 350.9
acetyl: CC(=O)CC(O)C[N+](=O)[O-] | [CH2]C(C)=O + O=[N+]([O-])C[CH]O | 339.5
bromo: O=[N+]([O-])CC(O)CBr | O=[N+]([O-])C[CH]O + [CH2]Br | 355.1
isopropyl: CC(C)CC(O)C[N+](=O)[O-] | [CH2]C(C)C + O=[N+]([O-])C[CH]O | 360.3
hydroxymethyl: O=[N+]([O-])CC(O)CCO | O=[N+]([O-])C[CH]O + [CH2]CO | 366.7
ethyl: CCCC(O)C[N+](=O)[O-] | [CH2]CC + O=[N+]([O-])C[CH]O | 359.9
methylsulfonyl: CS(=O)(=O)CC(O)C[N+](=O)[O-] | [CH2]S(C)(=O)=O + O=[N+]([O-])C[CH]O | 369.9
cyclopropyl: O=[N+]([O-])CC(O)CC1CC1 | O=[N+]([O-])C[CH]O + [CH2]C1CC1 | 348.9
hydroxy: O=[N+]([O-])CC(O)CO | O=[N+]([O-])C[CH]O + [CH2]O | 350.1
ethynyl: C#CCC(O)C[N+](=O)[O-] | C#C[CH2] + O=[N+]([O-])C[CH]O | 315.1

methylthio: CSCNC(=O)NCC(C)=O | CSCNC([NH])=O + [CH2]C(C)=O | 363.9
cyclopropyl: CC(=O)CNC(=O)NCC1CC1 | [CH2]C(C)=O + [NH]C(=O)NCC1CC1 | 360.4
methyl: CCNC(=O)NCC(C)=O | CCNC([NH])=O + [CH2]C(C)=O | 358.5
carboxy: CC(=O)CNC(=O)NCC(=O)O | [CH2]C(C)=O + [NH]C(=O)NCC(=O)O | 364.6
benzyl: CC(=O)CNC(=O)NCCc1ccccc1 | [CH2]C(C)=O + [NH]C(=O)NCCc1ccccc1 | 363.4
ethynyl: C#CCNC(=O)NCC(C)=O | C#CCNC([NH])=O + [CH2]C(C)=O | 363.2
methoxycarbonyl: COC(=O)CNC(=O)NCC(C)=O | COC(=O)CNC([NH])=O + [CH2]C(C)=O | 363.8
aminomethyl: CC(=O)CNC(=O)NCCN | [CH2]C(C)=O + [NH]C(=O)NCCN | 361.0
isopropyl: CC(=O)CNC(=O)NCC(C)C | [CH2]C(C)=O + CC(C)CNC([NH])=O | 358.6
hydroxymethyl: CC(=O)CNC(=O)NCCO | [CH2]C(C)=O + [NH]C(=O)NCCO | 362.2
H: CNC(=O)NCC(C)=O | CNC([NH])=O + [CH2]C(C)=O | 359.9
amino: CC(=O)CNC(=O)NCN | [CH2]C(C)=O + [NH]C(=O)NCN | 356.1
hydroxy: CC(=O)CNC(=O)NCO | [CH2]C(C)=O + [NH]C(=O)NCO | 368.0
bromo: CC(=O)CNC(=O)NCBr | [CH2]C(C)=O + [NH]C(=O)NCBr | 369.5
ethyl: CCCNC(=O)NCC(C)=O | CCCNC([NH])=O + [CH2]C(C)=O | 357.0
carbamoyl: CC(=O)CNC(=O)NCC(N)=O | [CH2]C(C)=O + [NH]C(=O)NCC(N)=O | 364.8
methylsulfonyl: CC(=O)CNC(=O)NCS(C)(=O)=O | [CH2]C(C)=O + CS(=O)(=O)CNC([NH])=O | 371.0
acetamido: CC(=O)CNC(=O)NCNC(C)=O | [CH2]C(C)=O + CC(=O)NCNC([NH])=O | 366.8
dimethylamino: CC(=O)CNC(=O)NCN(C)C | [CH2]C(C)=O + CN(C)CNC([NH])=O | 367.0
chloro: CC(=O)CNC(=O)NCCl | [CH2]C(C)=O + [NH]C(=O)NCCl | 369.1
nitro: CC(=O)CNC(=O)NC[N+](=O)[O-] | [CH2]C(C)=O + [NH]C(=O)NC[N+](=O)[O-] | 374.1
mercapto: CC(=O)CNC(=O)NCS | [CH2]C(C)=O + [NH]C(=O)NCS | 362.1
tert-butyl: CC(=O)CNC(=O)NCC(C)(C)C | [CH2]C(C)=O + CC(C)(C)CNC([NH])=O | 359.5
phenyl: CC(=O)CNC(=O)NCc1ccccc1 | [CH2]C(C)=O + [NH]C(=O)NCc1ccccc1 | 362.3
acetyl: CC(=O)CNC(=O)NCC(C)=O | [CH2]C(C)=O + CC(=O)CNC([NH])=O | 363.9
acetoxy: CC(=O)CNC(=O)NCOC(C)=O | [CH2]C(C)=O + CC(=O)OCNC([NH])=O | 364.4
fluoro: CC(=O)CNC(=O)NCF | [CH2]C(C)=O + [NH]C(=O)NCF | 369.1
methoxy: COCNC(=O)NCC(C)=O | COCNC([NH])=O + [CH2]C(C)=O | 362.6
cyano: CC(=O)CNC(=O)NCC#N | [CH2]C(C)=O + N#CCNC([NH])=O | 369.6
trifluoromethyl: CC(=O)CNC(=O)NCC(F)(F)F | [CH2]C(C)=O + [NH]C(=O)NCC(F)(F)F | 367.3
vinyl: C=CCNC(=O)NCC(C)=O | C=CCNC([NH])=O + [CH2]C(C)=O | 360.9
formyl: CC(=O)CNC(=O)NCC=O | [CH2]C(C)=O + [NH]C(=O)NCC=O | 364.8

cyano: N#CCNC(=O)c1cccc(C(=O)O)c1 | N#CCNC(=O)c1c[c]cc(C(=O)O)c1 + [H] | 474.7
carbamoyl: NC(=O)CNC(=O)c1cccc(C(=O)O)c1 | NC(=O)CNC(=O)c1c[c]cc(C(=O)O)c1 + [H] | 474.3
mercapto: O=C(O)c1cccc(C(=O)NCS)c1 | O=C(O)c1c[c]cc(C(=O)NCS)c1 + [H] | 474.2
carboxy: O=C(O)CNC(=O)c1cccc(C(=O)O)c1 | O=C(O)CNC(=O)c1c[c]cc(C(=O)O)c1 + [H] | 468.9
acetamido: CC(=O)NCNC(=O)c1cccc(C(=O)O)c1 | CC(=O)NCNC(=O)c1c[c]cc(C(=O)O)c1 + [H] | 473.6
ethynyl: C#CCNC(=O)c1cccc(C(=O)O)c1 | C#CCNC(=O)c1c[c]cc(C(=O)O)c1 + [H] | 473.8
bromo: O=C(O)c1cccc(C(=O)NCBr)c1 | O=C(O)c1c[c]cc(C(=O)NCBr)c1 + [H] | 474.5
methylsulfonyl: CS(=O)(=O)CNC(=O)c1cccc(C(=O)O)c1 | CS(=O)(=O)CNC(=O)c1c[c]cc(C(=O)O)c1 + [H] | 474.7
isopropyl: CC(C)CNC(=O)c1cccc(C(=O)O)c1 | CC(C)CNC(=O)c1c[c]cc(C(=O)O)c1 + [H] | 473.5
ethyl: CCCNC(=O)c1cccc(C(=O)O)c1 | CCCNC(=O)c1c[c]cc(C(=O)O)c1 + [H] | 473.5
cyclopropyl: O=C(O)c1cccc(C(=O)NCC2CC2)c1 | O=C(O)c1c[c]cc(C(=O)NCC2CC2)c1 + [H] | 473.4
dimethylamino: CN(C)CNC(=O)c1cccc(C(=O)O)c1 | CN(C)CNC(=O)c1c[c]cc(C(=O)O)c1 + [H] | 473.4
nitro: O=C(O)c1cccc(C(=O)NC[N+](=O)[O-])c1 | O=C(O)c1c[c]cc(C(=O)NC[N+](=O)[O-])c1 + [H] | 474.9
tert-butyl: CC(C)(C)CNC(=O)c1cccc(C(=O)O)c1 | CC(C)(C)CNC(=O)c1c[c]cc(C(=O)O)c1 + [H] | 473.4
aminomethyl: NCCNC(=O)c1cccc(C(=O)O)c1 | NCCNC(=O)c1c[c]cc(C(=O)O)c1 + [H] | 473.0
methylthio: CSCNC(=O)c1cccc(C(=O)O)c1 | CSCNC(=O)c1c[c]cc(C(=O)O)c1 + [H] | 473.7
methoxycarbonyl: COC(=O)CNC(=O)c1cccc(C(=O)O)c1 | COC(=O)CNC(=O)c1c[c]cc(C(=O)O)c1 + [H] | 473.6
amino: NCNC(=O)c1cccc(C(=O)O)c1 | NCNC(=O)c1c[c]cc(C(=O)O)c1 + [H] | 473.7
acetyl: CC(=O)CNC(=O)c1cccc(C(=O)O)c1 | CC(=O)CNC(=O)c1c[c]cc(C(=O)O)c1 + [H] | 473.5
vinyl: C=CCNC(=O)c1cccc(C(=O)O)c1 | C=CCNC(=O)c1c[c]cc(C(=O)O)c1 + [H] | 473.5
methyl: CCNC(=O)c1cccc(C(=O)O)c1 | CCNC(=O)c1c[c]cc(C(=O)O)c1 + [H] | 473.4
methoxy: COCNC(=O)c1cccc(C(=O)O)c1 | COCNC(=O)c1c[c]cc(C(=O)O)c1 + [H] | 473.8
trifluoromethyl: O=C(O)c1cccc(C(=O)NCC(F)(F)F)c1 | O=C(O)c1c[c]cc(C(=O)NCC(F)(F)F)c1 + [H] | 474.4
hydroxy: O=C(O)c1cccc(C(=O)NCO)c1 | O=C(O)c1c[c]cc(C(=O)NCO)c1 + [H] | 474.1
H: CNC(=O)c1cccc(C(=O)O)c1 | CNC(=O)c1c[c]cc(C(=O)O)c1 + [H] | 473.6
formyl: O=CCNC(=O)c1cccc(C(=O)O)c1 | O=CCNC(=O)c1c[c]cc(C(=O)O)c1 + [H] | 473.6
hydroxymethyl: O=C(O)c1cccc(C(=O)NCCO)c1 | O=C(O)c1c[c]cc(C(=O)NCCO)c1 + [H] | 474.3
acetoxy: CC(=O)OCNC(=O)c1cccc(C(=O)O)c1 | CC(=O)OCNC(=O)c1c[c]cc(C(=O)O)c1 + [H] | 474.1
chloro: O=C(O)c1cccc(C(=O)NCCl)c1 | O=C(O)c1c[c]cc(C(=O)NCCl)c1 + [H] | 474.3
fluoro: O=C(O)c1cccc(C(=O)NCF)c1 | O=C(O)c1c[c]cc(C(=O)NCF)c1 + [H] | 474.3